Calculated enthalpies of isomers (gas phase, 298.15 K)

C16H19N (±3 kJ/mol):

isomer: enthalpy above the lowest of these (kJ/mol)
CC(C)(C)c1cccc(Cc2ccccc2)n1: 0
CC(C)(C)c1ccc(Cc2ccccc2)cn1: 9

C6H7F3S (±0.8 kJ/mol):

FC(F)(F)[C@@H]1C[C@H]1/C=C\S: 0
FC(F)(F)[C@@H]1C[C@H]1/C=C/S: 3
FC(F)(F)[C@@H]1C[C@@H]1/C=C\S: 8
FC(F)(F)[C@@H]1C[C@@H]1/C=C/S: 8

C6H11BO5 (±0.9 kJ/mol):

O=C(/C=C\[C@@H](O)B(O)O)CCO: 0
O=C(/C=C/[C@@H](O)B(O)O)CCO: 11

C14H25N5O3Si (±1.4 kJ/mol):

C#CO[C@@H](C[Si@](C)(c1n[nH]c(N(C)C)n1)[C@H](O)CC)NC(C)=O: 0
C#CO[C@@H](C[Si@](C)(c1n[nH]c(N(C)C)n1)[C@@H](O)CC)NC(C)=O: 8
C#CO[C@@H](C[Si@@](C)(c1n[nH]c(N(C)C)n1)[C@@H](O)CC)NC(C)=O: 9
C#CO[C@@H](C[Si@@](C)(c1n[nH]c(N(C)C)n1)[C@H](O)CC)NC(C)=O: 12

C9H8FNO4 (±3 kJ/mol):

O=C(O)N[C@@H](C(=O)O)c1ccc(F)cc1: 0
NC(=O)OCc1c(F)cccc1C(=O)O: 17
COC(=O)N(C(=O)O)c1ccc(F)cc1: 44
O=C(O)C(Nc1ccc(F)cc1)C(=O)O: 52

C9H13N3OS (±1 kJ/mol):

CC(=O)N[C@@H]1C[C@@](C#N)(CN)[C@H]2S[C@@H]12: 0
CC(=O)N[C@@H]1C[C@@](C#N)(CN)[C@@H]2S[C@@H]21: 2
CC(=O)N[C@@H]1C[C@](C#N)(CN)[C@@H]2S[C@@H]21: 2

C12H11ClO3 (±1.1 kJ/mol):

O=C(/C=C/[C@@H]1CO1)OCc1ccc(Cl)cc1: 0
O=C(/C=C\[C@@H]1CO1)OCc1ccc(Cl)cc1: 4

C5H12N2O2S (±1.9 kJ/mol):

CSCNC(=O)[C@@H](N)CO: 0
NS(=O)(=O)[C@@H]1CCCNC1: 34
OCCNC(=S)NCCO: 41
CS(=O)(=O)[C@@H]1CCNCN1: 79
CO/C(C[S@@](C)=O)=N/CN: 157
CN(C)C/N=C/S(C)(=O)=O: 183